**Deprotonation enthalpies, calculated (gas phase, 298.15 K, machine-learned potential, ±0.5 kcal/mol)**

**CC(=O)C1CCSCC1**

ion formed           atom  deprotonation enthalpy (kcal/mol)
[CH2-]C(=O)C1CCSCC1  C     362.0
CC(=O)[C-]1CCSCC1    C     362.3

**CC(=O)C1CNC(N)N1**

ion formed             atom  deprotonation enthalpy (kcal/mol)
[CH2-]C(=O)C1CNC(N)N1  C     359.1
CC(=O)[C-]1CNC(N)N1    C     366.1
CC(=O)C1C[N-]C(N)N1    N     373.4
CC(=O)C1CNC(N)[N-]1    N     374.9
CC(=O)C1CNC([NH-])N1   N     378.2

**CC(=O)C1CNC2(NO)CCNC12**

ion formed                   atom  deprotonation enthalpy (kcal/mol)
[CH2-]C(=O)C1CNC2(NO)CCNC12  C     353.1
CC(=O)[C-]1CNC2(NO)CCNC12    C     357.3
CC(=O)C1CNC2(N[O-])CCNC12    O     362.2
CC(=O)C1C[N-]C2(NO)CCNC12    N     367.1
CC(=O)C1CNC2([N-]O)CCNC12    N     374.1

**CC(=O)C1COC(C(=O)Nc2ccns2)NC1(Cl)C(C)(C)C**

ion formed                                      atom  deprotonation enthalpy (kcal/mol)
CC(=O)C1COC(C(=O)[N-]c2ccns2)NC1(Cl)C(C)(C)C    N     329.0
[CH2-]C(=O)C1COC(C(=O)Nc2ccns2)NC1(Cl)C(C)(C)C  C     336.3

**CC(=O)C1COC(F)(C(=O)O)N1**

ion formed                   atom  deprotonation enthalpy (kcal/mol)
CC(=O)C1COC(F)(C(=O)[O-])N1  O     327.2
CC(=O)[C-]1COC(F)(C(=O)O)N1  C     349.7

**CC(=O)C1CSCC(C(N)=O)C1**

ion formed                  atom  deprotonation enthalpy (kcal/mol)
CC(=O)C1CSCC(C([NH-])=O)C1  N     350.7
CC(=O)[C-]1CSCC(C(N)=O)C1   C     353.7
CC(=O)C1CSC[C-](C(N)=O)C1   C     361.3

**CC(=O)C1CSCSC1**

ion formed           atom  deprotonation enthalpy (kcal/mol)
CC(=O)[C-]1CSCSC1    C     353.1
[CH2-]C(=O)C1CSCSC1  C     355.5